Geometry and vibrations, calculated (isolated molecules, Å, at the energy minimum)

**CCc1ccc(C2CC2)s1, C9H12S**

22
CCc1ccc(C2CC2)s1 C9H12S
C -1.718 2.521 -2.196
C -0.640 2.678 -1.125
C -0.090 1.369 -0.651
C 1.166 0.865 -0.827
C 1.338 -0.432 -0.263
C 0.211 -0.908 0.343
C -0.002 -2.197 1.034
C 0.045 -2.256 2.540
C 1.156 -2.856 1.728
S -1.069 0.246 0.220
H -1.324 1.988 -3.060
H -2.566 1.955 -1.813
H -2.081 3.494 -2.525
H -1.044 3.239 -0.280
H 0.193 3.261 -1.520
H 1.944 1.407 -1.346
H 2.258 -0.996 -0.306
H -0.713 -2.863 0.563
H -0.641 -2.922 3.039
H 0.250 -1.329 3.054
H 2.101 -2.334 1.718
H 1.226 -3.931 1.672

Frequencies (harmonic, cm-1): 31, 46, 85, 144, 170, 219, 287, 330, 373, 420, 520, 557, 601, 647, 688, 748, 792, 795, 815, 836, 883, 900, 936, 963, 1036, 1055, 1071, 1079, 1083, 1097, 1132, 1161, 1200, 1205, 1227, 1250, 1297, 1353, 1375, 1401, 1415, 1472, 1490, 1504, 1510, 1512, 1547, 1603, 3038, 3040, 3081, 3120, 3124, 3148, 3154, 3158, 3199, 3215, 3237, 3249
Zero-point energy: 488.2 kJ/mol
Entropy at 298.15 K (vibrations below 60 cm^-1 counted as 60): 419.6 J/(mol K)
Rotational constants (GHz): 3.310, 0.625, 0.561

**C[S@@](=O)C1=CCCS1(=O)=O, C5H8O3S2**

18
C[S@@](=O)C1=CCCS1(=O)=O C5H8O3S2
C -0.688 1.094 2.461
S 0.563 -0.161 2.173
O 0.036 -1.437 2.698
C 0.339 -0.249 0.407
C -0.059 -1.355 -0.216
C -0.059 -1.308 -1.721
C 0.082 0.158 -2.135
S 0.830 0.998 -0.742
O 2.257 0.990 -0.867
O 0.156 2.234 -0.467
H -0.683 1.286 3.530
H -1.650 0.695 2.145
H -0.429 1.991 1.900
H -0.328 -2.245 0.339
H 0.772 -1.907 -2.097
H -0.974 -1.737 -2.123
H 0.722 0.324 -2.997
H -0.886 0.630 -2.287

Frequencies (harmonic, cm-1): 58, 80, 133, 149, 228, 233, 260, 268, 320, 358, 375, 476, 507, 576, 615, 657, 697, 738, 828, 887, 926, 962, 984, 997, 1016, 1047, 1122, 1148, 1172, 1223, 1271, 1294, 1336, 1339, 1375, 1455, 1462, 1469, 1489, 1655, 3045, 3060, 3094, 3109, 3158, 3162, 3165, 3196
Zero-point energy: 348.0 kJ/mol
Entropy at 298.15 K (vibrations below 60 cm^-1 counted as 60): 421.2 J/(mol K)
Rotational constants (GHz): 1.677, 0.839, 0.682

**N=C(CO)OCC(F)(F)F, C4H6F3NO2**

16
N=C(CO)OCC(F)(F)F C4H6F3NO2
N 1.017 0.556 1.393
C 0.250 0.794 0.419
C -0.189 2.136 -0.112
O 0.478 3.199 0.527
O -0.312 -0.196 -0.306
C 0.006 -1.502 0.136
C -0.670 -2.459 -0.811
F -0.239 -2.312 -2.064
F -1.994 -2.309 -0.818
F -0.403 -3.713 -0.431
H 1.308 1.440 1.803
H -0.055 2.148 -1.195
H -1.253 2.254 0.087
H 1.335 3.315 0.112
H 1.080 -1.675 0.114
H -0.359 -1.676 1.146

Frequencies (harmonic, cm-1): 42, 54, 105, 110, 178, 228, 279, 288, 347, 365, 484, 540, 550, 581, 630, 716, 863, 909, 954, 982, 999, 1049, 1121, 1144, 1204, 1210, 1215, 1303, 1316, 1347, 1397, 1436, 1470, 1494, 1502, 1733, 3057, 3086, 3115, 3144, 3508, 3852
Zero-point energy: 298.5 kJ/mol
Entropy at 298.15 K (vibrations below 60 cm^-1 counted as 60): 419.8 J/(mol K)
Rotational constants (GHz): 3.408, 0.570, 0.539

**NC(=O)c1cnc(Nc2cc(OC(=O)C3CCCC3)cnn2)nc1, C15H16N6O3**

40
NC(=O)c1cnc(Nc2cc(OC(=O)C3CCCC3)cnn2)nc1 C15H16N6O3
N -0.996 5.955 5.000
C -1.411 5.144 3.984
O -2.341 5.438 3.258
C -0.682 3.857 3.829
C -0.853 3.126 2.659
N -0.247 1.965 2.432
C 0.546 1.521 3.414
N 1.213 0.342 3.266
C 1.253 -0.567 2.219
C 0.542 -0.444 1.020
C 0.732 -1.458 0.119
O -0.007 -1.429 -1.044
C 0.646 -1.619 -2.239
O 1.832 -1.756 -2.320
C -0.357 -1.657 -3.354
C 0.286 -1.574 -4.754
C 0.024 -2.935 -5.404
C -1.304 -3.369 -4.791
C -1.128 -3.006 -3.318
C 1.587 -2.513 0.441
N 2.222 -2.564 1.604
N 2.060 -1.594 2.494
N 0.773 2.125 4.594
C 0.156 3.281 4.781
H -1.411 6.870 5.025
H -0.076 5.858 5.386
H -1.507 3.505 1.885
H 1.792 0.081 4.050
H -0.110 0.389 0.827
H -1.055 -0.838 -3.188
H -0.204 -0.787 -5.326
H 1.345 -1.334 -4.691
H 0.804 -3.642 -5.115
H 0.005 -2.885 -6.491
H -1.530 -4.423 -4.937
H -2.121 -2.786 -5.224
H -2.060 -2.929 -2.763
H -0.515 -3.768 -2.833
H 1.771 -3.329 -0.239
H 0.325 3.749 5.745

Frequencies (harmonic, cm-1): 9, 15, 24, 30, 35, 45, 64, 70, 98, 109, 157, 186, 218, 244, 258, 263, 267, 294, 300, 332, 358, 412, 422, 434, 468, 490, 514, 534, 555, 565, 621, 630, 637, 644, 669, 680, 688, 752, 756, 759, 779, 798, 820, 830, 859, 886, 910, 911, 925, 932, 938, 955, 970, 981, 1014, 1016, 1035, 1043, 1049, 1064, 1096, 1101, 1150, 1156, 1169, 1174, 1178, 1202, 1205, 1230, 1243, 1271, 1287, 1303, 1314, 1329, 1341, 1351, 1356, 1362, 1380, 1394, 1395, 1428, 1474, 1492, 1492, 1497, 1498, 1518, 1572, 1600, 1613, 1633, 1635, 1657, 1759, 1823, 3038, 3043, 3049, 3065, 3086, 3107, 3112, 3123, 3132, 3163, 3197, 3227, 3259, 3598, 3598, 3729
Zero-point energy: 822.6 kJ/mol
Entropy at 298.15 K (vibrations below 60 cm^-1 counted as 60): 640.9 J/(mol K)
Rotational constants (GHz): 0.451, 0.087, 0.075